## Calculated reaction thermochemistry (gas phase, 298.15 K, machine-learned potential, ±3 kJ/mol)

{"reaction": "Cc1nccn1C(C)C + chlorine, ClCl -> Cc1ncc(Cl)n1C(C)C + hydrogen chloride, Cl", "type": "chlorination of the aromatic ring", "heat_of_reaction_kj_per_mol": -107, "gibbs_energy_of_reaction_kj_per_mol": -105, "log10_k": 18.3}
{"reaction": "Cc1nccn1C(C)C + chlorine, ClCl -> Cc1nccn1C(C)(C)Cl + hydrogen chloride, Cl", "type": "chlorination of a saturated carbon", "heat_of_reaction_kj_per_mol": -118, "gibbs_energy_of_reaction_kj_per_mol": -111, "log10_k": 19.4}
{"reaction": "Cc1nccn1C(C)C + chlorine, ClCl -> Cc1nc(Cl)cn1C(C)C + hydrogen chloride, Cl", "type": "chlorination of the aromatic ring", "heat_of_reaction_kj_per_mol": -119, "gibbs_energy_of_reaction_kj_per_mol": -118, "log10_k": 20.6}
{"reaction": "Cc1nccn1C(C)C + nitric acid, O[N+](=O)[O-] -> Cc1ncc([N+](=O)[O-])n1C(C)C + water, O", "type": "nitration of the aromatic ring with nitric acid", "heat_of_reaction_kj_per_mol": -106, "gibbs_energy_of_reaction_kj_per_mol": -98, "log10_k": 17.2}
{"reaction": "Cc1nccn1C(C)C + methane, C -> ethane, CC + CCn1ccnc1C", "type": "exchange of groups with methane", "heat_of_reaction_kj_per_mol": 21, "gibbs_energy_of_reaction_kj_per_mol": 16, "log10_k": -2.8}
{"reaction": "Cc1nccn1C(C)C + nitric acid, O[N+](=O)[O-] -> Cc1nc([N+](=O)[O-])cn1C(C)C + water, O", "type": "nitration of the aromatic ring with nitric acid", "heat_of_reaction_kj_per_mol": -126, "gibbs_energy_of_reaction_kj_per_mol": -120, "log10_k": 21.1}
{"reaction": "Cc1nccn1C(C)C + chlorine, ClCl -> CC(C)n1ccnc1CCl + hydrogen chloride, Cl", "type": "chlorination of a saturated carbon", "heat_of_reaction_kj_per_mol": -114, "gibbs_energy_of_reaction_kj_per_mol": -111, "log10_k": 19.4}
{"reaction": "Cc1nccnc1NN + chlorine, ClCl -> Cc1ncc(Cl)nc1NN + hydrogen chloride, Cl", "type": "chlorination of the aromatic ring", "heat_of_reaction_kj_per_mol": -127, "gibbs_energy_of_reaction_kj_per_mol": -125, "log10_k": 21.9}
{"reaction": "Cc1nccnc1NN + nitric acid, O[N+](=O)[O-] -> Cc1ncc([N+](=O)[O-])nc1NN + water, O", "type": "nitration of the aromatic ring with nitric acid", "heat_of_reaction_kj_per_mol": -118, "gibbs_energy_of_reaction_kj_per_mol": -113, "log10_k": 19.8}
{"reaction": "Cc1nccnc1NN + nitric acid, O[N+](=O)[O-] -> Cc1nc([N+](=O)[O-])cnc1NN + water, O", "type": "nitration of the aromatic ring with nitric acid", "heat_of_reaction_kj_per_mol": -120, "gibbs_energy_of_reaction_kj_per_mol": -116, "log10_k": 20.3}
{"reaction": "Cc1nccnc1NN + chlorine, ClCl -> Cc1nc(Cl)cnc1NN + hydrogen chloride, Cl", "type": "chlorination of the aromatic ring", "heat_of_reaction_kj_per_mol": -123, "gibbs_energy_of_reaction_kj_per_mol": -121, "log10_k": 21.3}
{"reaction": "Cc1nccnc1NN + chlorine, ClCl -> NNc1nccnc1CCl + hydrogen chloride, Cl", "type": "chlorination of a saturated carbon", "heat_of_reaction_kj_per_mol": -113, "gibbs_energy_of_reaction_kj_per_mol": -111, "log10_k": 19.4}
{"reaction": "Cc1ncn(CO)n1 + chlorine, ClCl -> Cc1nc(Cl)n(CO)n1 + hydrogen chloride, Cl", "type": "chlorination of the aromatic ring", "heat_of_reaction_kj_per_mol": -112, "gibbs_energy_of_reaction_kj_per_mol": -110, "log10_k": 19.2}
{"reaction": "Cc1ncn(CO)n1 + chlorine, ClCl -> OCn1cnc(CCl)n1 + hydrogen chloride, Cl", "type": "chlorination of a saturated carbon", "heat_of_reaction_kj_per_mol": -104, "gibbs_energy_of_reaction_kj_per_mol": -101, "log10_k": 17.7}
{"reaction": "Cc1ncn(CO)n1 + nitric acid, O[N+](=O)[O-] -> Cc1nc([N+](=O)[O-])n(CO)n1 + water, O", "type": "nitration of the aromatic ring with nitric acid", "heat_of_reaction_kj_per_mol": -93, "gibbs_energy_of_reaction_kj_per_mol": -84, "log10_k": 14.7}
{"reaction": "Cc1ncn(CO)n1 + chlorine, ClCl -> Cc1ncn(C(O)Cl)n1 + hydrogen chloride, Cl", "type": "chlorination of a saturated carbon", "heat_of_reaction_kj_per_mol": -125, "gibbs_energy_of_reaction_kj_per_mol": -122, "log10_k": 21.3}
{"reaction": "Cc1ncnc(Br)n1 + chlorine, ClCl -> ClCc1ncnc(Br)n1 + hydrogen chloride, Cl", "type": "chlorination of a saturated carbon", "heat_of_reaction_kj_per_mol": -98, "gibbs_energy_of_reaction_kj_per_mol": -94, "log10_k": 16.4}
{"reaction": "Cc1ncnc(Br)n1 + nitric acid, O[N+](=O)[O-] -> Cc1nc(Br)nc([N+](=O)[O-])n1 + water, O", "type": "nitration of the aromatic ring with nitric acid", "heat_of_reaction_kj_per_mol": -90, "gibbs_energy_of_reaction_kj_per_mol": -85, "log10_k": 14.9}
{"reaction": "Cc1ncnc(Br)n1 + hydrogen chloride, Cl -> Cc1ncnc(Cl)n1 + hydrogen bromide, Br", "type": "exchange of bromine for chlorine", "heat_of_reaction_kj_per_mol": 0, "gibbs_energy_of_reaction_kj_per_mol": 0, "log10_k": -0.0}
{"reaction": "Cc1ncnc(Br)n1 + chlorine, ClCl -> Cc1nc(Cl)nc(Br)n1 + hydrogen chloride, Cl", "type": "chlorination of the aromatic ring", "heat_of_reaction_kj_per_mol": -124, "gibbs_energy_of_reaction_kj_per_mol": -121, "log10_k": 21.3}